# Calculated enthalpies of homolysis (isolated molecules, 298.15 K, ±0.02 eV)

## CSC(C)C(=O)O

bond: radicals formed | enthalpy of homolysis (eV)
C-S: methyl radical ([CH3]) + CC([S])C(=O)O | 3.263
C-S: C[S] + C[CH]C(=O)O | 2.807
C-C: CS[CH]C(=O)O + methyl radical ([CH3]) | 3.266
C-C: C[CH]SC + O=[C]O | 3.659
C-O: CSC(C)[C]=O + hydroxyl radical ([OH]) | 4.694
C-H: [CH2]SC(C)C(=O)O + hydrogen atom ([H]) | 4.094
C-H: CS[C](C)C(=O)O + hydrogen atom ([H]) | 3.675
C-H: [CH2]C(SC)C(=O)O + hydrogen atom ([H]) | 4.364
O-H: CSC(C)C([O])=O + hydrogen atom ([H]) | 4.585

## CCC=CC(=O)CC

C-C: methyl radical ([CH3]) + [CH2]C=CC(=O)CC | 3.141
C-C: ethyl radical ([CH2]C) + [CH]=CC(=O)CC | 4.363
C-C: [CH]=CCC + CC[C]=O | 4.206
C-C: CCC=C[C]=O + ethyl radical ([CH2]C) | 3.593
C-C: [CH2]C(=O)C=CCC + methyl radical ([CH3]) | 3.655
C-H: [CH2]CC=CC(=O)CC + hydrogen atom ([H]) | 4.416
C-H: C[CH]C=CC(=O)CC + hydrogen atom ([H]) | 3.553
C-H: CC[C]=CC(=O)CC + hydrogen atom ([H]) | 4.643
C-H: CCC=[C]C(=O)CC + hydrogen atom ([H]) | 4.753
C-H: C[CH]C(=O)C=CCC + hydrogen atom ([H]) | 3.937
C-H: [CH2]CC(=O)C=CCC + hydrogen atom ([H]) | 4.400

## CCNC(=O)C(N)Cl

C-C: methyl radical ([CH3]) + [CH2]NC(=O)C(N)Cl | 3.640
C-N: ethyl radical ([CH2]C) + [NH]C(=O)C(N)Cl | 4.216
C-N: CC[NH] + NC(Cl)[C]=O | 4.327
C-C: CCN[C]=O + N[CH]Cl | 3.591
C-N: CCNC(=O)[CH]Cl + amino radical ([NH2]) | 3.613
C-Cl: CCNC(=O)[CH]N + chlorine atom ([Cl]) | 3.198
C-H: [CH2]CNC(=O)C(N)Cl + hydrogen atom ([H]) | 4.424
C-H: C[CH]NC(=O)C(N)Cl + hydrogen atom ([H]) | 4.031
N-H: CC[N]C(=O)C(N)Cl + hydrogen atom ([H]) | 4.656
C-H: CCNC(=O)[C](N)Cl + hydrogen atom ([H]) | 3.665
N-H: CCNC(=O)C([NH])Cl + hydrogen atom ([H]) | 4.496

## CN(C)c1cc(N)on1

C-N: methyl radical ([CH3]) + C[N]c1cc(N)on1 | 3.253
C-N: C[N]C + Nc1c[c]no1 | 4.415
C-N: CN(C)c1c[c]on1 + amino radical ([NH2]) | 4.848
C-H: [CH2]N(C)c1cc(N)on1 + hydrogen atom ([H]) | 3.980
C-H: CN(C)c1[c]c(N)on1 + hydrogen atom ([H]) | 5.236
N-H: CN(C)c1cc([NH])on1 + hydrogen atom ([H]) | 3.748

## OB(O)N1CCCCC1

B-O: hydroxyl radical ([OH]) + O[B]N1CCCCC1 | 6.181
B-N: O[B]O + C1CC[N]CC1 | 5.111
O-H: [O]B(O)N1CCCCC1 + hydrogen atom ([H]) | 4.898
C-H: OB(O)N1[CH]CCCC1 + hydrogen atom ([H]) | 4.053
C-H: OB(O)N1C[CH]CCC1 + hydrogen atom ([H]) | 4.348
C-H: OB(O)N1CC[CH]CC1 + hydrogen atom ([H]) | 4.290